**Binding of pairs of molecules (computed, gas phase, best geometry found, against the relaxed molecules far apart, ±0.4 kJ/mol)**

| pair | binding energy (kJ/mol) | closest contact |
| --- | --- | --- |
| ClCl with O=CC=O | 12 | Cl···O 2.79 Å |
| C[SiH2]C1CCC1 with CCO | 12 | H···H 2.42 Å |
| N[C@@H]1C=COC1 with CBr | 12 | O···H 2.34 Å |
| F with ClC(Cl)Cl | 14 | F···H 2.40 Å |
| C=C=CC(=C)C with O | 14 | C···H 2.50 Å |
| C#C/C(C)=C/Br with O | 15 | C···H 2.44 Å |
| Fc1cccs1 with C1CO1 | 15 | H···O 2.54 Å |
| BCN(C)C with c1ccccc1 | 18 | H···H 2.60 Å |
| CC=O with c1ccc2ccccc2c1 | 20 | H···C 2.91 Å |
| CCC(Cl)=C=O with c1cnc[nH]1 | 25 | O···H 2.55 Å |
| C[N+](C)(C)C with CCl | 31 | H···Cl 2.73 Å |
| CS(C)=O with CS(C)(=O)=O | 46 | O···H 2.29 Å |

8
ClCl and O=CC=O, binding energy 12 kJ/mol
Cl 3.0552 -0.9132 3.4024
Cl 1.8474 0.0642 2.1516
O 0.0648 1.0491 0.2420
C -0.3166 0.0771 -0.3634
C -1.3197 0.2042 -1.4896
O -1.6982 -0.7653 -2.0965
H 0.0307 -0.9438 -0.1446
H -1.6635 1.2277 -1.7019

18
N[C@@H]1C=COC1 and CBr, binding energy 12 kJ/mol
N 0.7979 -0.0330 -2.8784
C 0.5301 0.9456 -1.8298
C 1.5724 0.8249 -0.7492
C 1.0076 0.2678 0.3207
O -0.3410 0.0569 0.2143
C -0.7428 0.7438 -0.9883
H 0.0645 -0.0306 -3.5753
H 0.8446 -0.9625 -2.4800
H 0.5134 1.9293 -2.2978
H 2.6197 1.0345 -0.8764
H 1.4397 -0.0622 1.2517
H -1.4990 0.1421 -1.4871
H -1.1652 1.7049 -0.6905
C -1.3114 -1.2890 3.1502
Br 0.5149 -1.5174 3.7626
H -1.2661 -0.8940 2.1431
H -1.7945 -0.5991 3.8303
H -1.7849 -2.2621 3.1797